Calculated conformers (isolated molecules, atoms numbered as in the SMILES, hydrogens last, ±0.4 kJ/mol)

**NNc1nc(CCO)cnc1OC(F)(F)F**

{"conformer": "1", "shape": "H17-N1-N2-C3 -35°; N1-N2-C3-N4 -13°; N4-C5-C6-C7 -52°; C5-C6-C7-O8 70°; C6-C7-O8-H24 -46°; hydrogen bond O8-H···N4 2.02 Å", "delta_e_kj_per_mol": 0.0}
{"conformer": "2", "shape": "H17-N1-N2-C3 -73°; N1-N2-C3-N4 12°; N4-C5-C6-C7 -50°; C5-C6-C7-O8 70°; C6-C7-O8-H24 -45°; hydrogen bond O8-H···N4 2.01 Å", "delta_e_kj_per_mol": 0.5}
{"conformer": "3", "shape": "H17-N1-N2-C3 84°; N1-N2-C3-N4 -15°; N4-C5-C6-C7 -69°; C5-C6-C7-O8 -66°; C6-C7-O8-H24 173°", "delta_e_kj_per_mol": 8.1}
{"conformer": "4", "shape": "H17-N1-N2-C3 81°; N1-N2-C3-N4 -14°; N4-C5-C6-C7 -66°; C5-C6-C7-O8 178°; C6-C7-O8-H24 -179°", "delta_e_kj_per_mol": 9.4}
{"conformer": "5", "shape": "H17-N1-N2-C3 -32°; N1-N2-C3-N4 -13°; N4-C5-C6-C7 -69°; C5-C6-C7-O8 175°; C6-C7-O8-H24 67°", "delta_e_kj_per_mol": 10.2}

**CC[C@H](CN(C)C)C(=O)OC**

{"conformer": "1", "shape": "C1-C2-C3-C4 -179°; C2-C3-C4-N5 -170°; C3-C4-N5-C6 -66°; C2-C3-C8-O9 -120°; C3-C8-O10-C11 177°", "delta_e_kj_per_mol": 0.0}
{"conformer": "2", "shape": "C1-C2-C3-C4 -177°; C2-C3-C4-N5 59°; C3-C4-N5-C6 -169°; C2-C3-C8-O9 55°; C3-C8-O10-C11 -179°", "delta_e_kj_per_mol": 3.3}
{"conformer": "3", "shape": "C1-C2-C3-C4 -65°; C2-C3-C4-N5 -168°; C3-C4-N5-C6 -67°; C2-C3-C8-O9 -119°; C3-C8-O10-C11 177°", "delta_e_kj_per_mol": 4.1}
{"conformer": "4", "shape": "C1-C2-C3-C4 -180°; C2-C3-C4-N5 58°; C3-C4-N5-C6 -171°; C2-C3-C8-O9 -123°; C3-C8-O10-C11 180°", "delta_e_kj_per_mol": 5.7}
{"conformer": "5", "shape": "C1-C2-C3-C4 -74°; C2-C3-C4-N5 154°; C3-C4-N5-C6 65°; C2-C3-C8-O9 82°; C3-C8-O10-C11 176°", "delta_e_kj_per_mol": 8.0}